**Conformers of O=C(O)C(=O)CCC(=O)C(F)F, computed (isolated molecules, atoms numbered as in the SMILES, hydrogens last, ±0.004 eV)**

conformer	shape	relative energy (eV)
1	O1-C2-O3-H13 -179°; O1-C2-C4-O5 177°; C2-C4-C6-C7 -170°; C4-C6-C7-C8 67°; C6-C7-C8-O9 1°; hydrogen bond O3-H···O5 2.03 Å	0.000
2	O1-C2-O3-H13 -180°; O1-C2-C4-O5 179°; C2-C4-C6-C7 -179°; C4-C6-C7-C8 178°; C6-C7-C8-O9 -1°; hydrogen bond O3-H···O5 2.03 Å	0.057
3	O1-C2-O3-H13 180°; O1-C2-C4-O5 -179°; C2-C4-C6-C7 -71°; C4-C6-C7-C8 177°; C6-C7-C8-O9 -8°; hydrogen bond O3-H···O5 2.02 Å	0.086